Proton affinities (calculated, gas phase, 298.15 K, machine-learned potential, ±0.5 kcal/mol)

**O=C(C[N+](=O)[O-])OCF**

ion formed,atom,proton affinity (kcal/mol)
O=[N+]([O-])CC(=[OH+])OCF,O,185.6

**O=C(C[N+](=O)[O-])OC[N+](=O)[O-]**

ion formed,atom,proton affinity (kcal/mol)
O=[N+]([O-])COC(=[OH+])C[N+](=O)[O-],O,181.8

**O=C(Cc1ccc([N+](=O)[O-])cc1)OCC1CO1**

ion formed,atom,proton affinity (kcal/mol)
O=[N+]([O-])c1ccc(CC(=[OH+])OCC2CO2)cc1,O,202.3
O=C(Cc1ccc([N+](=O)[O-])cc1)OCC1C[OH+]1,O,201.7
O=C(Cc1ccc([N+](=O)[O-])cc1)[OH+]CC1CO1,O,184.6

**O=C(Cc1ccccc1)OCBr**

ion formed,atom,proton affinity (kcal/mol)
[OH+]=C(Cc1ccccc1)OCBr,O,199.2

**O=C(Cc1ccccc1)OCC(F)(F)F**

ion formed,atom,proton affinity (kcal/mol)
[OH+]=C(Cc1ccccc1)OCC(F)(F)F,O,196.9

**O=C(Cc1ccccc1)OCC1CC1**

ion formed,atom,proton affinity (kcal/mol)
[OH+]=C(Cc1ccccc1)OCC1CC1,O,209.2
O=C(Cc1ccccc1)[OH+]CC1CC1,O,192.9

**O=C(Cc1ccccc1)OCCc1ccccc1**

ion formed,atom,proton affinity (kcal/mol)
[OH+]=C(Cc1ccccc1)OCCc1ccccc1,O,210.2
O=C(Cc1ccccc1)[OH+]CCc1ccccc1,O,192.6

**O=C(Cc1ccccc1)OCCl**

ion formed,atom,proton affinity (kcal/mol)
[OH+]=C(Cc1ccccc1)OCCl,O,199.0
O=C(Cc1ccccc1)[OH+]CCl,O,181.8

**O=C(Cc1ccccc1)OCF**

ion formed,atom,proton affinity (kcal/mol)
[OH+]=C(Cc1ccccc1)OCF,O,198.3

**O=C(Cc1ccccc1)OCS**

ion formed,atom,proton affinity (kcal/mol)
[OH+]=C(Cc1ccccc1)OCS,O,203.5
O=C(Cc1ccccc1)OC[SH2+],S,191.2
O=C(Cc1ccccc1)[OH+]CS,O,185.4

**O=C(Cc1ccccc1)OC[N+](=O)[O-]**

ion formed,atom,proton affinity (kcal/mol)
O=[N+]([O-])COC(=[OH+])Cc1ccccc1,O,193.7

**O=C(Cc1ccco1)OCO**

ion formed,atom,proton affinity (kcal/mol)
OCOC(=[OH+])Cc1ccco1,O,202.4
O=C(Cc1ccco1)[OH+]CO,O,185.0